## Bond dissociation enthalpy by substituent, calculated (isolated molecules, 298.15 K, machine-learned potential, ±2 kJ/mol)

| substituent | molecule | product | bond dissociation enthalpy (kJ/mol) |
| --- | --- | --- | --- |
| carbamoyl | CC(C)(CO)C(N)=O | [CH3] + C[C](CO)C(N)=O | 347.8 |
| hydroxy | CC(C)(O)CO | [CH3] + C[C](O)CO | 357.9 |
| mercapto | CC(C)(S)CO | [CH3] + C[C](S)CO | 358.2 |
| isopropyl | CC(C)C(C)(C)CO | C[C](CO)C(C)C + [CH3] | 360.7 |
| aminomethyl | CC(C)(CN)CO | [CH3] + C[C](CN)CO | 374.3 |

| substituent | molecule | product | bond dissociation enthalpy (kJ/mol) |
| --- | --- | --- | --- |
| H | CO[SiH2]O | C[O] + O[SiH2] | 503.9 |
| 4-(trifluoromethyl)phenyl | O[SiH2]OCc1ccc(C(F)(F)F)cc1 | O[SiH2] + [O]Cc1ccc(C(F)(F)F)cc1 | 505.7 |
| mercapto | O[SiH2]OCS | O[SiH2] + [O]CS | 506.3 |
| methoxymethyl | COCCO[SiH2]O | COCC[O] + O[SiH2] | 518.6 |
| aminomethyl | NCCO[SiH2]O | NCC[O] + O[SiH2] | 519.9 |

| substituent | molecule | product | bond dissociation enthalpy (kJ/mol) |
| --- | --- | --- | --- |
| dimethylamino | CN(C)CN(C)C(=O)CC=O | CN(C)CN(C)C(=O)[CH]C=O + [H] | 381.0 |
| chloro | CN(CCl)C(=O)CC=O | CN(CCl)C(=O)[CH]C=O + [H] | 382.5 |
| cyano | CN(CC#N)C(=O)CC=O | CN(CC#N)C(=O)[CH]C=O + [H] | 384.1 |
| bromo | CN(CBr)C(=O)CC=O | CN(CBr)C(=O)[CH]C=O + [H] | 384.6 |
| vinyl | C=CCN(C)C(=O)CC=O | C=CCN(C)C(=O)[CH]C=O + [H] | 385.8 |